**Calculated tautomers (isolated molecules, 298.15 K, ±0.5 kcal/mol)**

| tautomer A | tautomer B | ΔH (A to B) (kcal/mol) | ΔG (A to B) (kcal/mol) |
| --- | --- | --- | --- |
| C#CCC=CC(=O)CC(=O)OC | C#CC=CC=C(O)CC(=O)OC | 0.3 | 0.8 |
| C#CCC=CC(=O)CC(=O)OC | C#CC=CCC(O)=CC(=O)OC | -3.7 | -2.8 |
| C#CCC=CC(=O)CC(C)=O | C#CCC=CC(=O)CC(=C)O | 12.0 | 12.5 |
| C#CCC=CC(=O)CC(C)=O | C#CC=CC=C(O)CC(C)=O | 1.5 | 1.9 |
| C#CCC=CC(=O)CC(C)=O | C#CCC=CC(O)=CC(C)=O | -3.5 | -3.2 |
| C#CCC=CC(=O)CC(C)=O | C#CC=CCC(O)=CC(C)=O | -4.1 | -3.5 |